## Bonds broken and formed (computed, isolated molecules, 298.15 K, bond dissociation enthalpies in kcal/mol, ±0.5 kcal/mol)

CS(=O)(=O)CCCCCC(N)=O + C -> CCCCCCS(C)(=O)=O + NC=O; broken C-C in CS(=O)(=O)CCCCCC(N)=O 90.0, C-H in C 104.7; formed C-C in CCCCCCS(C)(=O)=O 89.6, C-H in NC=O 93.8; ΔH 194.7 - 183.4 = 11.3 kcal/mol

NCS(=O)(=O)NCF + ClCl -> O=S(=O)(CCl)NCF + NCl; broken C-N in NCS(=O)(=O)NCF 90.3, Cl-Cl in ClCl 57.8; formed C-Cl in O=S(=O)(CCl)NCF 82.2, N-Cl in NCl 61.3; ΔH 148.1 - 143.5 = 4.6 kcal/mol

CN=C(C)Cl + Cl -> CN=C(Cl)CCl + [H][H]; broken C-H in CN=C(C)Cl 93.9, Cl-H in Cl 103.0; formed C-Cl in CN=C(Cl)CCl 72.6, H-H in [H][H] 104.1; ΔH 196.9 - 176.7 = 20.2 kcal/mol